Calculated geometry and vibrations (isolated molecules, Å, at the energy minimum)

O=C(Nc1ccccc1)c1ccccc1, C13H11NO:

26
O=C(Nc1ccccc1)c1ccccc1
H 2.1372 2.1258 0.2484
C -4.0260 -0.8927 1.2434
H -0.4525 0.0128 2.3945
C -3.7885 -0.5218 2.5637
H 1.3141 -1.3143 -2.1643
H -3.1390 -1.2294 -0.6937
H 0.3320 0.8556 0.6641
H 4.8505 1.0138 -2.8722
C 2.4174 1.4588 -0.5578
H -2.3092 0.0781 3.9988
N 0.4430 0.1979 -0.0873
C 3.1236 -0.2396 -2.6223
C -1.6915 -0.5748 0.7283
C -2.9806 -0.9275 0.3314
C 3.5833 1.6880 -1.2721
C -0.6148 -0.6409 -0.3114
H -4.6013 -0.5008 3.2754
C 3.9440 0.8374 -2.3121
H -5.0243 -1.1599 0.9277
C -1.4548 -0.2129 2.0545
C -2.5016 -0.1893 2.9698
H 3.3924 -0.9073 -3.4287
C 1.9507 -0.4834 -1.9147
O -0.7063 -1.3805 -1.2737
H 4.2068 2.5328 -1.0168
C 1.5953 0.3739 -0.8730

Harmonic vibrations (cm^-1): 29, 41, 64, 94, 169, 204, 259, 292, 352, 410, 413, 413, 488, 516, 552, 588, 625, 626, 691, 702, 702, 719, 766, 804, 842, 844, 864, 903, 920, 947, 983, 996, 1005, 1013, 1016, 1018, 1047, 1051, 1101, 1106, 1132, 1173, 1175, 1200, 1200, 1267, 1278, 1330, 1343, 1353, 1357, 1472, 1482, 1528, 1536, 1570, 1630, 1645, 1652, 1654, 1743, 3164, 3174, 3187, 3188, 3196, 3198, 3208, 3211, 3214, 3256, 3636
Zero-point energy: 547 kJ/mol
Entropy at 298.15 K (vibrations below 60 cm^-1 counted as 60): 457.1 J/(mol K)
Rotational constants (GHz): 2.054, 0.274, 0.246

O=C(Nc1ccccc1)c1ccccn1, C12H10N2O:

25
O=C(Nc1ccccc1)c1ccccn1
O 1.5261 -1.3527 0.1263
H 0.0138 -2.4675 1.2965
H -2.7725 0.7222 0.6790
C 1.5780 0.7467 -0.9875
C 0.9213 -0.3361 -0.1699
H 3.4086 -0.3388 -1.1218
H 3.1637 3.5072 -3.0467
H -1.7004 -3.6989 2.5804
C -3.2062 -2.1899 2.3587
H 0.8281 3.6555 -2.2222
N -0.3566 -0.0357 0.1656
C 2.8930 0.5677 -1.3993
C -1.9411 -2.7299 2.1661
C -1.2713 -0.7969 0.9061
C 3.4859 1.5699 -2.1537
C 2.7435 2.7023 -2.4623
C -0.9663 -2.0477 1.4446
N 0.8530 1.8318 -1.2768
H 4.5063 1.4706 -2.4945
H -0.6637 0.8612 -0.1846
H -4.4808 -0.5055 1.9595
C 1.4348 2.7875 -2.0018
C -2.5426 -0.2494 1.0974
H -3.9524 -2.7316 2.9215
C -3.5022 -0.9419 1.8192

Harmonic vibrations (cm^-1): 37, 44, 84, 92, 162, 220, 261, 290, 351, 410, 414, 450, 480, 518, 587, 625, 629, 690, 704, 716, 718, 762, 768, 829, 846, 849, 908, 922, 927, 985, 989, 1005, 1016, 1016, 1023, 1050, 1062, 1105, 1112, 1148, 1164, 1173, 1198, 1264, 1272, 1307, 1326, 1344, 1359, 1468, 1483, 1504, 1535, 1586, 1619, 1640, 1647, 1654, 1747, 3171, 3182, 3187, 3196, 3197, 3210, 3215, 3227, 3252, 3553
Zero-point energy: 517 kJ/mol
Entropy at 298.15 K (vibrations below 60 cm^-1 counted as 60): 451.9 J/(mol K)
Rotational constants (GHz): 2.047, 0.284, 0.250

O=C(Nc1ccccc1)c1ccnc2c1CCS2, C14H12N2OS:

30
O=C(Nc1ccccc1)c1ccnc2c1CCS2
H 4.3036 -2.4944 3.5863
H -0.9699 -1.1637 -2.4430
H 0.5002 -2.4101 1.5991
C -1.2255 0.8810 -0.4363
O -0.7863 -1.3877 0.1056
C -1.8895 -0.5853 -2.4907
C -1.3985 2.1302 0.1747
C -2.5667 1.7283 -2.2139
C 2.7682 0.0774 2.0048
C 1.4002 -1.9117 1.9147
H -2.6896 -1.2235 -2.1100
C 1.5974 -0.5674 1.5998
H -0.9736 2.3409 1.1462
H 4.6385 -0.1000 3.0227
C -2.2011 -0.1292 -3.9176
H -1.2917 0.1548 -4.4452
C -0.4457 -0.2235 0.2099
C 3.5496 -1.9538 3.0331
N -2.7598 2.9086 -1.6469
S -3.2625 1.3442 -3.7801
C 2.3826 -2.5898 2.6296
C -2.1781 3.0877 -0.4529
H -2.7244 -0.8868 -4.4937
H 2.9176 1.1212 1.7577
H 2.2245 -3.6311 2.8717
H -2.3498 4.0469 0.0167
N 0.6538 0.2052 0.8972
C 3.7372 -0.6120 2.7174
H 0.8772 1.1810 0.8026
C -1.8382 0.6626 -1.6592

Harmonic vibrations (cm^-1): 23, 33, 60, 75, 119, 153, 170, 198, 220, 262, 276, 348, 380, 407, 412, 466, 486, 515, 527, 539, 569, 617, 630, 632, 701, 702, 742, 756, 767, 784, 812, 841, 845, 869, 878, 920, 941, 980, 984, 997, 1005, 1007, 1016, 1050, 1099, 1108, 1146, 1159, 1174, 1196, 1200, 1202, 1240, 1266, 1274, 1303, 1307, 1341, 1344, 1358, 1388, 1472, 1473, 1494, 1498, 1534, 1567, 1600, 1626, 1647, 1653, 1741, 3050, 3067, 3121, 3141, 3165, 3181, 3189, 3198, 3198, 3212, 3256, 3625
Zero-point energy: 613 kJ/mol
Entropy at 298.15 K (vibrations below 60 cm^-1 counted as 60): 511.2 J/(mol K)
Rotational constants (GHz): 1.082, 0.173, 0.156

O=C(Nc1ccccc1)c1ccncc1, C12H10N2O:

25
O=C(Nc1ccccc1)c1ccncc1
C -0.7260 0.7204 -1.2840
H 1.0497 0.2553 -0.3752
C -2.1270 1.8567 -3.4127
C 1.6131 -2.5447 3.3303
H 3.8162 -0.1953 2.9544
C -0.7382 1.7841 -3.4515
C -0.3549 -0.5481 0.8323
N 2.7554 -1.8698 3.4939
C -0.0417 1.2197 -2.3942
H -2.6729 2.2958 -4.2348
O -1.5089 -0.8568 1.0605
H 1.0394 1.1607 -2.4277
C 2.8951 -0.7413 2.7976
H -2.6458 0.3972 -0.3846
H 2.1114 0.6851 1.4078
C -2.1180 0.7888 -1.2368
C 0.5899 -2.1386 2.4844
N 0.0559 0.1846 -0.2438
C 1.9376 -0.2548 1.9143
C -2.8026 1.3589 -2.3060
H -0.1946 2.1651 -4.3042
H -3.8813 1.4115 -2.2646
H -0.3244 -2.7060 2.3924
C 0.7581 -0.9737 1.7450
H 1.5145 -3.4546 3.9071

Harmonic vibrations (cm^-1): 30, 41, 64, 91, 169, 201, 258, 291, 350, 383, 412, 414, 497, 517, 556, 591, 626, 674, 692, 702, 717, 766, 769, 834, 845, 862, 894, 908, 921, 984, 985, 1006, 1008, 1008, 1016, 1050, 1088, 1106, 1107, 1139, 1174, 1200, 1240, 1254, 1267, 1286, 1345, 1355, 1358, 1439, 1475, 1526, 1535, 1572, 1606, 1643, 1649, 1653, 1747, 3165, 3173, 3182, 3189, 3191, 3198, 3212, 3216, 3255, 3633
Zero-point energy: 516 kJ/mol
Entropy at 298.15 K (vibrations below 60 cm^-1 counted as 60): 456.5 J/(mol K)
Rotational constants (GHz): 2.081, 0.272, 0.245

O=C(Nc1ccccc1)c1ccnnn1, C10H8N4O:

23
O=C(Nc1ccccc1)c1ccnnn1
H -2.6275 3.1173 2.2166
N -0.3126 -0.0056 -0.0964
H 1.5684 2.8088 3.0025
C -1.5680 1.6317 1.1051
N -1.2821 -2.7213 -2.8478
C 1.3338 -2.6105 -2.0688
C 0.8743 -3.5004 -3.0166
O 1.8922 -0.6673 -0.1226
H -1.1868 -0.2471 -0.5427
H 2.3602 -2.5455 -1.7425
C -1.6677 2.6560 2.0335
C 0.8030 1.4512 1.5440
C -0.3341 1.0263 0.8578
C 0.3661 -1.7751 -1.5452
C 0.6854 2.4806 2.4727
H 1.7529 0.9833 1.3501
H 1.5221 -4.2100 -3.5107
H -2.4457 1.2962 0.5675
N -0.9079 -1.8409 -1.9342
H -0.6147 3.8832 3.4491
C 0.7377 -0.7499 -0.5032
N -0.4101 -3.5468 -3.3925
C -0.5389 3.0859 2.7243

Harmonic vibrations (cm^-1): 36, 44, 84, 91, 155, 214, 261, 291, 335, 349, 413, 438, 470, 519, 588, 625, 684, 687, 707, 728, 736, 769, 816, 845, 849, 894, 911, 925, 974, 987, 1007, 1016, 1019, 1020, 1050, 1085, 1108, 1144, 1174, 1178, 1200, 1271, 1281, 1327, 1346, 1362, 1428, 1483, 1534, 1579, 1588, 1618, 1648, 1654, 1753, 3173, 3189, 3199, 3204, 3212, 3231, 3253, 3552
Zero-point energy: 450 kJ/mol
Entropy at 298.15 K (vibrations below 60 cm^-1 counted as 60): 452.5 J/(mol K)
Rotational constants (GHz): 2.074, 0.283, 0.249

O=C(Nc1ccccc1)c1ccoc1OC1CCCCCC1, C18H21NO3:

43
O=C(Nc1ccccc1)c1ccoc1OC1CCCCCC1
H 0.7213 -0.2172 2.3696
C -2.4894 -0.6916 -3.2844
H -1.5543 3.0961 -0.0889
C 0.1359 3.5959 1.1177
H 0.4095 3.6777 2.1735
H -1.9459 4.1002 1.2890
H 0.5557 2.2597 -0.5080
C -1.2788 -3.0242 -2.3402
C 1.0585 2.6125 0.3955
C 3.8686 -1.8940 1.7812
H -1.5560 -0.0959 1.9510
H -1.7781 2.2350 2.8216
C 3.1205 -2.7750 1.0861
C -1.3695 -0.6144 -2.4715
C -0.7572 -1.7771 -1.9921
C -1.8138 2.0175 1.7496
O 0.9305 -3.7574 -0.6197
C 0.3892 0.7865 2.0933
H -0.9771 0.5186 0.4281
C 1.1056 -2.5549 -0.5237
N 0.3650 -1.6040 -1.1716
C -2.4032 -3.0845 -3.1580
H 2.3407 1.6201 1.8159
C 2.4362 -0.7029 0.6517
C -1.3451 3.2445 0.9750
H -2.9489 0.2176 -3.6459
H -0.8062 -3.9194 -1.9742
H 0.6397 -0.6497 -0.9954
H 4.6828 -1.9884 2.4734
C -3.0153 -1.9316 -3.6334
H 0.2926 4.5858 0.6880
H 0.3638 1.3560 3.0256
O 1.8899 0.4256 0.1959
H 1.9687 3.1115 0.0636
H -3.8869 -1.9959 -4.2681
H -0.9578 0.3520 -2.2055
O 3.4618 -0.6036 1.5205
H -2.8009 -4.0536 -3.4247
C 1.4643 1.3941 1.2077
C -1.0184 0.7380 1.4989
H -2.8630 1.8387 1.5074
C 2.1653 -2.0017 0.3408
H 3.1994 -3.8469 1.0849

Harmonic vibrations (cm^-1): 17, 23, 33, 48, 66, 68, 88, 122, 167, 178, 205, 233, 240, 263, 289, 303, 314, 346, 358, 398, 414, 418, 478, 496, 515, 564, 570, 600, 609, 626, 636, 679, 705, 730, 747, 753, 766, 788, 810, 836, 840, 846, 855, 866, 883, 885, 900, 919, 929, 974, 983, 987, 1004, 1014, 1018, 1037, 1043, 1046, 1051, 1098, 1101, 1114, 1136, 1164, 1167, 1172, 1174, 1198, 1204, 1229, 1239, 1257, 1278, 1301, 1306, 1314, 1316, 1349, 1352, 1356, 1368, 1385, 1390, 1399, 1401, 1403, 1422, 1467, 1482, 1485, 1490, 1492, 1494, 1506, 1508, 1535, 1568, 1594, 1648, 1650, 1659, 1744, 3014, 3017, 3026, 3033, 3033, 3039, 3066, 3067, 3071, 3074, 3081, 3082, 3095, 3158, 3185, 3194, 3209, 3254, 3274, 3302, 3570
Zero-point energy: 953 kJ/mol
Entropy at 298.15 K (vibrations below 60 cm^-1 counted as 60): 596.2 J/(mol K)
Rotational constants (GHz): 0.319, 0.239, 0.151